## Calculated deprotonation enthalpies (isolated molecules, 298.15 K, ±0.5 kcal/mol)

### O=C(O)c1cnnnc1

ion formed	atom	deprotonation enthalpy (kcal/mol)
O=C([O-])c1cnnnc1	O	321.9

### CS(=O)(=O)NCC1CC1

ion formed	atom	deprotonation enthalpy (kcal/mol)
CS(=O)(=O)[N-]CC1CC1	N	346.4
[CH2-]S(=O)(=O)NCC1CC1	C	368.0